Geometry, computed (isolated molecules, Å, at the energy minimum):

15
C4H7BrClNO
H -2.133 0.311 0.974
C -1.277 0.365 0.304
Cl 2.556 -0.633 -1.635
C 1.183 -0.671 -0.524
O 0.033 -0.913 -1.282
C 1.093 0.658 0.209
Br -0.217 2.202 2.047
H 1.990 0.818 0.802
H -1.432 1.178 -0.415
C -1.108 -0.950 -0.433
N -0.066 0.568 1.101
H 1.358 -1.489 0.179
H 0.993 1.460 -0.531
H -1.011 -1.770 0.285
H -1.960 -1.137 -1.080

Structure: Cl[C@H]1CN(Br)CCO1

31
C12H14F3NO
H -0.947 0.831 0.427
C -0.119 -1.608 -0.033
H 2.575 -0.413 3.427
F 0.103 3.072 0.300
H -0.421 2.069 2.574
H -0.907 -2.095 0.564
H -2.232 0.285 -4.609
H -3.530 -1.279 -3.197
N 0.564 -0.577 0.733
H 2.827 0.369 1.854
F 1.994 2.043 0.377
H -1.099 -0.083 1.938
C 1.005 2.529 1.129
C 0.006 -0.183 -2.105
F 1.518 3.518 1.864
C -0.537 0.302 -3.288
H 0.621 -2.374 -0.274
C 1.309 -1.141 1.845
C -1.995 -1.452 -1.708
C -2.538 -0.973 -2.897
H 0.989 0.134 -1.781
C 2.079 -0.039 2.535
H 2.008 -1.886 1.464
H 0.638 -1.635 2.568
O 1.212 0.996 2.997
C 0.327 1.494 2.026
C -1.810 -0.094 -3.689
C -0.719 -1.067 -1.306
H -2.568 -2.129 -1.088
C -0.383 0.396 1.250
H 0.032 0.991 -3.896

Structure: FC(F)(F)[C@H]1CN(Cc2ccccc2)CCO1

18
C5H8F3NO
H 1.737 -0.940 1.171
F -2.500 -0.388 -1.056
H -0.828 1.970 0.273
C -0.240 1.186 -0.199
H 2.237 -1.668 -0.374
H -0.159 -2.139 0.197
H 1.591 2.303 -0.299
O 2.011 0.335 -0.427
H 1.358 1.399 1.216
C 0.146 -1.193 -0.244
F -2.729 0.636 0.819
H -0.380 1.237 -1.285
C 1.226 1.373 0.128
C -2.043 -0.336 0.219
F -2.381 -1.496 0.781
H 0.021 -1.247 -1.331
N -0.666 -0.114 0.325
C 1.598 -0.918 0.085

Structure: FC(F)(F)N1CCOCC1